## Bonds broken and formed, computed (isolated molecules, 298.15 K, bond dissociation enthalpies in kcal/mol, ±0.5 kcal/mol)

O=[N+]([O-])C1COC(F)C1 + ClCl -> Cl + O=[N+]([O-])C1(Cl)COC(F)C1; broken H-C in O=[N+]([O-])C1COC(F)C1 95.1, Cl-Cl in ClCl 57.8; formed H-Cl in Cl 103.0, C-Cl in O=[N+]([O-])C1(Cl)COC(F)C1 73.9; ΔH 152.9 - 176.9 = -24.0 kcal/mol

C=CCN=CCC(C)=O + O -> CC(=O)CC=NO + C=CC; broken N-C in C=CCN=CCC(C)=O 60.3, O-H in O 118.6; formed N-O in CC(=O)CC=NO 62.6, C-H in C=CC 87.4; ΔH 178.9 - 150.0 = 28.9 kcal/mol

CCC(=O)OC + S -> CCC(=O)OCS + [H][H]; broken C-H in CCC(=O)OC 99.3, S-H in S 90.9; formed C-S in CCC(=O)OCS 74.5, H-H in [H][H] 104.1; ΔH 190.2 - 178.6 = 11.6 kcal/mol